**Geometry, calculated (gas phase, Å, at the energy minimum)**

25
C8H14ClNO
H -1.4922 0.7562 2.5407
H -0.0436 -0.6092 -2.9146
C 0.5572 0.5972 1.8658
O 0.6214 2.6260 0.5885
H -0.2906 1.4100 -1.3971
H -0.6780 -0.7040 3.0857
C -0.1629 0.6839 -0.5803
H 2.7280 -0.6261 -1.6008
C -1.3863 -0.7700 1.0544
C 0.2357 -1.2064 -2.0338
H 1.2752 -0.1972 1.6529
N 0.7601 -0.3863 -0.9527
H 1.9489 0.8463 -2.2208
H -0.7748 -1.6332 0.8023
H -0.6339 -1.7715 -1.7076
Cl -2.9949 -1.4283 1.5000
C 0.3979 1.4371 0.6223
H -2.1680 0.9897 0.1239
H 2.4743 0.7553 -0.5337
H 1.0014 -1.9189 -2.3339
H 0.9376 1.2239 2.6686
C -1.5324 0.1445 -0.1497
C -0.7945 -0.0282 2.2402
C 2.0416 0.1802 -1.3508
H -2.0273 -0.3711 -0.9695
SMILES: CN(C)[C@H]1C[C@H](Cl)CCC1=O

25
C8H14ClNO
O 1.5379 -1.0849 1.0785
H 0.2631 0.2567 2.7124
H 1.9814 0.6518 -2.9400
H -0.4648 0.3975 -2.6639
H 2.7149 -0.9869 -1.1351
C -0.4815 -0.2684 0.0311
H -2.1352 -1.6373 2.5840
H -1.5888 1.4236 -0.6933
H -1.4311 0.5379 3.1533
H -1.8546 -2.2707 0.9636
H -0.6576 1.5879 1.9801
H 2.0883 1.4140 -1.3593
H -0.5028 -2.1425 2.1098
H -0.9853 -0.9673 -0.6499
C -0.7165 0.5602 2.3317
C 0.9780 -0.7312 0.0655
H 1.2017 -1.4620 -1.9152
H -0.0122 1.8545 -0.0353
Cl -0.0527 2.6879 -2.7842
C 1.6740 -0.7071 -1.2795
C 1.5458 0.6672 -1.9426
N -1.2177 -0.3081 1.2750
C -0.5468 1.1151 -0.6339
C 0.0865 1.0759 -2.0125
C -1.4236 -1.6640 1.7600
SMILES: CN(C)[C@H]1C[C@@H](Cl)CCC1=O

27
C8H14N2O3
H -1.3456 0.9080 1.5327
H 1.1092 2.0548 -2.3650
H 2.2642 1.0651 -1.4608
H -0.3091 2.0929 -0.3569
H 0.2249 -0.5920 2.7984
H -0.5317 -0.2110 -3.2303
C -0.7483 -1.0666 0.9601
C 1.3776 1.0244 -2.0916
C -0.8560 0.2372 -2.2937
H 1.6290 0.4772 -2.9975
O 1.6865 2.0656 1.1510
O -2.3361 -2.7612 1.1823
C -0.0379 1.0441 -0.1670
O -2.2769 -1.2255 2.7126
N 0.2914 0.3383 -1.4034
H 2.4828 -0.2263 1.8573
H -0.5914 -1.6624 0.0661
H -1.2989 1.2193 -2.5158
H 0.7760 -2.1044 2.0788
C 1.6381 -0.3322 1.1814
C 0.4817 -1.0790 1.8571
N -1.8817 -1.7411 1.6781
H -1.6251 -0.4037 -1.8695
C -1.1636 0.3551 0.6103
C 1.1803 1.0419 0.7531
H 1.9526 -0.8787 0.2905
H -2.0923 0.3602 0.0420
SMILES: CN(C)[C@H]1C[C@H]([N+](=O)[O-])CCC1=O

27
C8H14N2O3
O 1.5190 3.1196 1.2689
C -2.3170 0.3604 -1.2541
H 1.4567 -1.7456 1.4217
O 3.4265 2.4291 0.4997
O -1.5373 -1.5223 1.0233
H 0.7227 -1.0457 -0.9690
C -1.4621 -1.7349 -2.0654
N -1.1218 -0.4049 -1.5838
C 0.6810 -1.0681 1.7906
C -0.0913 -0.4249 -0.5713
H 0.7939 1.3918 -1.2901
C 0.4954 0.9726 -0.3298
C 1.2712 0.3308 1.9732
H 2.1298 0.2955 2.6434
H -2.0520 1.3803 -0.9845
C -0.4474 -1.0591 0.7784
H 0.5298 0.9987 2.4131
H -0.5520 -2.2556 -2.3631
N 2.2570 2.2617 0.8097
H -0.2480 1.6341 0.1144
H -1.9907 -2.3418 -1.3231
H 0.3001 -1.4658 2.7281
H 2.4949 0.3119 0.1868
H -2.9035 -0.0817 -0.4437
H -2.9392 0.4116 -2.1463
C 1.6793 0.8881 0.6192
H -2.0949 -1.6355 -2.9463
SMILES: CN(C)[C@H]1C[C@@H]([N+](=O)[O-])CCC1=O

35
C14H19NO
C -1.4112 0.4546 -2.0560
C -0.5984 -0.6895 0.5210
H -1.5447 -2.4901 -0.2341
C 1.4771 3.0669 3.2464
H -1.7676 1.6835 -0.3200
H 0.0562 -1.2056 1.2227
C 1.1573 -2.7005 -0.6525
H -0.5680 0.1970 -2.6999
H 2.5940 1.4077 0.5118
C 1.8989 1.7842 1.2518
H 0.7531 -3.5575 -0.0925
C -1.9780 -0.8218 -1.4890
C -1.0023 -1.6177 -0.6298
H -2.1802 0.9509 -2.6438
N 0.1397 -2.0290 -1.4445
C 0.0613 0.5940 0.0071
H -0.5726 3.1296 3.8827
H -1.3894 1.7245 2.0419
C -0.9116 1.3436 -0.9089
H -1.5059 -0.4369 1.0763
H 1.8337 3.6845 4.0583
C -0.3343 1.9589 2.1039
C 0.1248 2.7539 3.1470
O -3.1341 -1.1570 -1.6256
H 1.9354 -3.0663 -1.3198
H 0.5434 -3.1937 -3.1278
C -0.3080 -2.9143 -2.5102
H 3.4164 2.8174 2.3616
H 0.9291 0.3062 -0.5916
C 0.5473 1.4617 1.1410
H -0.7748 -3.8305 -2.1195
C 2.3639 2.5797 2.2947
H -0.4298 2.2343 -1.3129
H -1.0382 -2.4108 -3.1418
H 1.6174 -2.0120 0.0522
SMILES: CN(C)[C@H]1C[C@H](c2ccccc2)CCC1=O

26
C9H14N2O
H 2.4261 -1.0530 0.6127
O -0.2995 1.6016 -3.1125
H 1.0288 2.2406 0.0851
C 1.6307 -1.3930 1.2707
C -0.1264 0.9779 -2.0949
H -1.1313 -0.7241 -1.3189
H 1.4616 -0.3053 -1.5455
H 2.2059 1.0033 0.4419
N 0.3245 -1.0153 0.7501
C -1.2798 0.3591 -1.3033
N -3.6300 0.9026 -2.3134
H 0.1436 0.7933 1.8261
H 1.6883 -2.4776 1.3246
H -1.3199 1.9073 0.2034
H 1.9610 1.3222 -2.0463
C -0.7066 -1.7066 1.5125
C 0.1305 0.4369 0.7821
C -2.5774 0.6671 -1.8979
C -1.2134 0.8220 0.1647
H -0.4803 -2.7700 1.5289
H -0.7661 -1.3501 2.5521
C 1.2239 1.1695 0.0047
H -1.6833 -1.5861 1.0511
C 1.2296 0.7598 -1.4707
H 1.8129 -0.9882 2.2777
H -2.0536 0.4063 0.7148
SMILES: CN(C)[C@H]1CCC(=O)[C@H](C#N)C1